Calculated tautomers (isolated molecules, 298.15 K, ±0.02 eV)

tautomer A	tautomer B	ΔH (A to B) (eV)	ΔG (A to B) (eV)	B at equilibrium (%)
CCNS(=O)(=O)CNC(C)=O	C=C(O)NCS(=O)(=O)NCC	1.124	1.172	<1
CCNS(=O)(=O)CNC(C)=O	CCNS(=O)(=O)CN=C(C)O	0.606	0.616	<1